## Reaction energies, calculated (isolated molecules, 298.15 K, from a machine-learned potential, ±0.7 kcal/mol)

reaction: ΔH (kcal/mol) | ΔG (kcal/mol)
CC(C)(C)C1CN(CN)CCO1 + methane (C) -> isobutane (CC(C)C) + CC1CN(CN)CCO1: 3.4 | 1.3
CC(C)(C)C1CN(CN)CCO1 + chlorine (ClCl) -> CC(C)(CCl)C1CN(CN)CCO1 + hydrogen chloride (Cl): -27.3 | -26.5
CC(C)(C)C1CN(CN)CCO1 + chlorine (ClCl) -> CC(C)(C)C1OCCN(CN)C1Cl + hydrogen chloride (Cl): -32.2 | -31.3
CN1CCC(C(C)(C)C)CC1 + chlorine (ClCl) -> CN1CCC(C(C)(C)C)CC1Cl + hydrogen chloride (Cl): -37.0 | -36.4
CN1CCC(C(C)(C)C)CC1 + methane (C) -> ethane (CC) + CC(C)C1CCN(C)CC1: 3.8 | 2.3
CN1CCC(C(C)(C)C)CC1 + chlorine (ClCl) -> CN1CCC(C(C)(C)CCl)CC1 + hydrogen chloride (Cl): -29.3 | -28.6